Deprotonation enthalpies of Cc1ccncc1N, calculated (isolated molecules, 298.15 K, machine-learned potential, ±1.9 kJ/mol)

ion formed: atom; deprotonation enthalpy (kJ/mol)
- Cc1ccncc1[NH-]: N; 1511